## Calculated conformers of CC(=O)C[C@@H]1C[N@@]1O (isolated molecules, atoms numbered as in the SMILES, hydrogens last, from a machine-learned potential, ±0.1 kcal/mol)

conformer	shape	ΔE (kcal/mol)
1	C1-C2-C4-C5 -172°; C2-C4-C5-C6 149°; C6-N7-O8-H17 171°	0.00
2	C1-C2-C4-C5 -54°; C2-C4-C5-C6 157°; C6-N7-O8-H17 -127°	0.23
3	C1-C2-C4-C5 99°; C2-C4-C5-C6 35°; C6-N7-O8-H17 -134°	0.50
4	C1-C2-C4-C5 173°; C2-C4-C5-C6 -91°; C6-N7-O8-H17 -139°	0.58
5	C1-C2-C4-C5 179°; C2-C4-C5-C6 -90°; C6-N7-O8-H17 -134°	0.62